## Calculated conformers (isolated molecules, atoms numbered as in the SMILES, hydrogens last, ±0.4 kJ/mol)

### C#CCOC(=O)/C=C/N(C)C

{"conformer": "1", "shape": "C2-C3-O4-C5 177°; C3-O4-C5-O6 0°; O4-C5-C7-C8 -180°; C7-C8-N9-C10 -161°", "delta_e_kj_per_mol": 0.00}
{"conformer": "2", "shape": "C2-C3-O4-C5 84°; C3-O4-C5-O6 2°; O4-C5-C7-C8 -180°; C7-C8-N9-C10 161°", "delta_e_kj_per_mol": 1.11}
{"conformer": "3", "shape": "C2-C3-O4-C5 -84°; C3-O4-C5-O6 -3°; O4-C5-C7-C8 179°; C7-C8-N9-C10 162°", "delta_e_kj_per_mol": 1.26}
{"conformer": "4", "shape": "C2-C3-O4-C5 179°; C3-O4-C5-O6 0°; O4-C5-C7-C8 0°; C7-C8-N9-C10 -161°", "delta_e_kj_per_mol": 2.87}
{"conformer": "5", "shape": "C2-C3-O4-C5 -84°; C3-O4-C5-O6 -5°; O4-C5-C7-C8 -5°; C7-C8-N9-C10 6°", "delta_e_kj_per_mol": 4.83}

### C#CCOC(=O)/C=C\S

{"conformer": "1", "shape": "C2-C3-O4-C5 -180°; C3-O4-C5-O6 0°; O4-C5-C7-C8 -180°; C7-C8-S9-H15 0°", "delta_e_kj_per_mol": 0.00}
{"conformer": "2", "shape": "C2-C3-O4-C5 -81°; C3-O4-C5-O6 -2°; O4-C5-C7-C8 180°; C7-C8-S9-H15 0°", "delta_e_kj_per_mol": 0.50}
{"conformer": "3", "shape": "C2-C3-O4-C5 -180°; C3-O4-C5-O6 0°; O4-C5-C7-C8 -180°; C7-C8-S9-H15 180°", "delta_e_kj_per_mol": 6.18}
{"conformer": "4", "shape": "C2-C3-O4-C5 82°; C3-O4-C5-O6 2°; O4-C5-C7-C8 -178°; C7-C8-S9-H15 179°", "delta_e_kj_per_mol": 7.01}
{"conformer": "5", "shape": "C2-C3-O4-C5 -179°; C3-O4-C5-O6 0°; O4-C5-C7-C8 -1°; C7-C8-S9-H15 1°", "delta_e_kj_per_mol": 11.24}

### C=C(C)/C=C/C(=O)OCB(O)O

{"conformer": "1", "shape": "C1-C2-C4-C5 180°; C4-C5-C6-O7 -1°; C5-C6-O8-C9 -175°; C6-O8-C9-B10 -73°; O8-C9-B10-O11 54°; hydrogen bond O11-H···O7 1.88 Å", "delta_e_kj_per_mol": 0.00}
{"conformer": "2", "shape": "C1-C2-C4-C5 180°; C4-C5-C6-O7 -1°; C5-C6-O8-C9 180°; C6-O8-C9-B10 179°; O8-C9-B10-O11 -1°", "delta_e_kj_per_mol": 3.90}
{"conformer": "3", "shape": "C1-C2-C4-C5 180°; C4-C5-C6-O7 178°; C5-C6-O8-C9 180°; C6-O8-C9-B10 -50°; O8-C9-B10-O11 143°", "delta_e_kj_per_mol": 12.88}
{"conformer": "4", "shape": "C1-C2-C4-C5 179°; C4-C5-C6-O7 -1°; C5-C6-O8-C9 175°; C6-O8-C9-B10 76°; O8-C9-B10-O11 -56°; hydrogen bond O11-H···O7 1.90 Å", "delta_e_kj_per_mol": 13.38}
{"conformer": "5", "shape": "C1-C2-C4-C5 -180°; C4-C5-C6-O7 -179°; C5-C6-O8-C9 175°; C6-O8-C9-B10 76°; O8-C9-B10-O11 -57°; hydrogen bond O11-H···O7 1.92 Å", "delta_e_kj_per_mol": 16.59}

### C=C(C)/C=C\C(=O)OCBr

{"conformer": "1", "shape": "C1-C2-C4-C5 -49°; C4-C5-C6-O7 136°; C5-C6-O8-C9 178°; C6-O8-C9-Br10 -86°", "delta_e_kj_per_mol": 0.00}
{"conformer": "2", "shape": "C1-C2-C4-C5 64°; C4-C5-C6-O7 20°; C5-C6-O8-C9 -177°; C6-O8-C9-Br10 86°", "delta_e_kj_per_mol": 1.36}
{"conformer": "3", "shape": "C1-C2-C4-C5 66°; C4-C5-C6-O7 -151°; C5-C6-O8-C9 177°; C6-O8-C9-Br10 -87°", "delta_e_kj_per_mol": 3.05}
{"conformer": "4", "shape": "C1-C2-C4-C5 174°; C4-C5-C6-O7 -32°; C5-C6-O8-C9 178°; C6-O8-C9-Br10 180°", "delta_e_kj_per_mol": 4.00}
{"conformer": "5", "shape": "C1-C2-C4-C5 171°; C4-C5-C6-O7 -26°; C5-C6-O8-C9 177°; C6-O8-C9-Br10 -168°", "delta_e_kj_per_mol": 4.05}

### C=C(C)/C=C/C(=O)OCC1CCC1

{"conformer": "1", "shape": "C1-C2-C4-C5 180°; C4-C5-C6-O7 -1°; C5-C6-O8-C9 179°; C6-O8-C9-C10 178°; O8-C9-C10-C11 52°", "delta_e_kj_per_mol": 0.00}
{"conformer": "2", "shape": "C1-C2-C4-C5 -180°; C4-C5-C6-O7 0°; C5-C6-O8-C9 -180°; C6-O8-C9-C10 180°; O8-C9-C10-C11 -69°", "delta_e_kj_per_mol": 0.12}
{"conformer": "3", "shape": "C1-C2-C4-C5 179°; C4-C5-C6-O7 -2°; C5-C6-O8-C9 178°; C6-O8-C9-C10 -96°; O8-C9-C10-C11 178°", "delta_e_kj_per_mol": 0.87}
{"conformer": "4", "shape": "C1-C2-C4-C5 180°; C4-C5-C6-O7 -1°; C5-C6-O8-C9 -180°; C6-O8-C9-C10 -179°; O8-C9-C10-C11 170°", "delta_e_kj_per_mol": 1.56}
{"conformer": "5", "shape": "C1-C2-C4-C5 -179°; C4-C5-C6-O7 1°; C5-C6-O8-C9 -179°; C6-O8-C9-C10 84°; O8-C9-C10-C11 165°", "delta_e_kj_per_mol": 1.87}

### C=C(C)/C=C/C(=O)OCC=O

{"conformer": "1", "shape": "C1-C2-C4-C5 -179°; C4-C5-C6-O7 1°; C5-C6-O8-C9 179°; C6-O8-C9-C10 69°; O8-C9-C10-O11 -177°", "delta_e_kj_per_mol": 0.00}
{"conformer": "2", "shape": "C1-C2-C4-C5 -179°; C4-C5-C6-O7 2°; C5-C6-O8-C9 -176°; C6-O8-C9-C10 75°; O8-C9-C10-O11 2°", "delta_e_kj_per_mol": 0.69}
{"conformer": "3", "shape": "C1-C2-C4-C5 180°; C4-C5-C6-O7 -177°; C5-C6-O8-C9 -176°; C6-O8-C9-C10 75°; O8-C9-C10-O11 3°", "delta_e_kj_per_mol": 3.15}
{"conformer": "4", "shape": "C1-C2-C4-C5 180°; C4-C5-C6-O7 0°; C5-C6-O8-C9 180°; C6-O8-C9-C10 171°; O8-C9-C10-O11 168°", "delta_e_kj_per_mol": 3.82}
{"conformer": "5", "shape": "C1-C2-C4-C5 180°; C4-C5-C6-O7 179°; C5-C6-O8-C9 180°; C6-O8-C9-C10 -179°; O8-C9-C10-O11 -1°", "delta_e_kj_per_mol": 7.41}